**Computed bonds broken and formed (isolated molecules, 298.15 K, bond dissociation enthalpies in kcal/mol, machine-learned potential, ±0.6 kcal/mol)**

C=CC=C(C#N)C(=O)Cc1ccccc1 + C -> CC#N + C=CC=CC(=O)Cc1ccccc1; broken C-C in C=CC=C(C#N)C(=O)Cc1ccccc1 132.5, C-H in C 104.7; formed C-C in CC#N 122.3, C-H in C=CC=CC(=O)Cc1ccccc1 110.9; ΔH 237.2 - 233.2 = 4.0 kcal/mol

C=CC=C(C#N)C(=O)F + O -> N#CO + C=CC=CC(=O)F; broken C-C in C=CC=C(C#N)C(=O)F 131.2, O-H in O 118.6; formed C-O in N#CO 117.6, C-H in C=CC=CC(=O)F 114.1; ΔH 249.8 - 231.7 = 18.1 kcal/mol